Calculated acidities (isolated molecules, 298.15 K, ±0.7 kcal/mol)

Cc1c(CO)ncnc1C(=O)Cc1nnc([N+](=O)[O-])n1C=O:

ion formed: atom; deprotonation enthalpy (kcal/mol)
- Cc1c(CO)ncnc1C(=O)[CH-]c1nnc([N+](=O)[O-])n1C=O: C; 318.5
- Cc1c(C[O-])ncnc1C(=O)Cc1nnc([N+](=O)[O-])n1C=O: O; 356.4

Cc1c(Cl)c(CN)c(F)c(C=NC2CCCC2)c1P(C)C:

- Cc1c(Cl)c(C[NH-])c(F)c(C=NC2CCCC2)c1P(C)C: N; 383.9

Cc1c(F)cc(CCO)c2c1C(N(C)C)CCC2:

- Cc1c(F)cc(CC[O-])c2c1C(N(C)C)CCC2: O; 367.2

Cc1c(NO)sc(S(C)(=O)=O)c1C=NO:

- Cc1c([N-]O)sc(S(C)(=O)=O)c1C=NO: N; 329.0
- Cc1c(N[O-])sc(S(C)(=O)=O)c1C=NO: O; 337.7
- Cc1c(NO)sc(S(C)(=O)=O)c1C=N[O-]: O; 341.7
- [CH2-]S(=O)(=O)c1sc(NO)c(C)c1C=NO: C; 356.6

Cc1c(O)ccnc1N:

- Cc1c([O-])ccnc1N: O; 341.7
- Cc1c(O)ccnc1[NH-]: N; 361.3